## Geometry (computed, isolated molecules, Å, at the energy minimum)

26
C9H14N2Si
H 1.907 -2.122 -0.935
H 2.083 0.104 2.710
H 1.678 2.128 -1.043
H 3.498 -0.464 1.827
N -2.892 -0.137 -3.479
H 3.252 -1.031 -1.283
C 2.410 -0.525 1.882
C 2.172 -1.083 -1.132
C -0.202 -0.079 0.480
H 1.826 2.462 0.680
H 3.219 1.870 -0.230
H -0.550 -0.547 2.589
N -1.114 0.115 -0.539
C -2.328 -0.320 1.260
H 1.698 -0.792 -2.071
H -4.367 -0.544 -0.710
C -2.391 -0.034 -0.083
C 2.138 1.784 -0.115
C -0.954 -0.346 1.611
H -3.171 -0.490 1.908
C -3.583 0.164 -0.972
H -3.998 1.167 -0.860
H 2.143 -1.557 2.113
C -3.235 -0.018 -2.381
H -0.881 0.268 -1.506
Si 1.643 0.025 0.276

Structure: C[Si](C)(C)c1ccc(CC#N)[nH]1

24
C7H12N2O2Si
H -1.471 1.149 3.119
H -2.589 1.340 -0.264
H -3.395 0.178 0.794
C -0.673 1.228 2.380
O 3.119 -0.332 -3.791
H -2.682 -0.359 -0.723
H 3.262 1.406 -1.581
H 0.273 1.050 2.893
H -1.018 -2.474 0.842
H 1.728 1.820 0.627
C 2.357 0.902 -1.296
C 1.550 1.104 -0.157
C 1.741 -0.103 -2.004
H 0.026 -1.237 -1.704
N 2.103 -0.720 -3.232
H -0.668 2.251 2.003
C -0.913 -1.749 1.652
H -1.736 -1.916 2.349
C -2.549 0.321 0.120
Si -0.938 0.001 1.006
O 1.360 -1.610 -3.648
H 0.021 -1.964 2.171
C 0.471 0.222 -0.201
N 0.620 -0.506 -1.353

Structure: C[Si](C)(C)c1ccc([N+](=O)[O-])[nH]1

26
C12H10F3N
H 0.757 0.324 2.183
F 0.634 -4.603 -2.361
C 0.083 -2.496 -0.683
C -0.133 0.040 -1.798
C 0.046 -2.344 -2.062
F 0.774 -3.309 -4.079
C 0.480 2.588 3.731
F -1.152 -3.914 -3.341
C 0.063 2.307 2.330
C 0.004 -1.379 0.137
H -0.836 4.130 1.540
H 1.562 2.528 3.849
N 0.262 1.082 1.751
H 0.168 3.591 4.009
H -0.000 -1.519 1.210
C 0.080 -3.543 -2.958
H -0.189 1.027 -2.234
C -0.068 -1.072 -2.620
C -0.178 1.086 0.446
H -1.144 2.665 -0.720
H 0.024 1.888 4.432
H -0.086 -0.955 -3.694
H 0.168 -3.482 -0.250
C -0.685 2.345 0.200
C -0.101 -0.093 -0.404
C -0.535 3.109 1.386

Structure: Cc1ccc(-c2ccc(C(F)(F)F)cc2)[nH]1

33
C15H17N
H 1.909 2.769 -0.824
C 3.087 1.430 0.449
C 4.019 2.370 -1.253
C -1.338 -0.805 0.461
N 0.861 0.320 0.254
C 2.869 2.770 -0.305
H -0.573 -1.102 -1.530
H -2.426 -0.643 2.303
C 0.397 -0.335 2.316
H -5.920 -1.829 -0.681
C 1.670 0.293 2.310
C 1.934 0.700 1.021
C -0.091 -0.302 1.027
C -3.666 -1.411 0.735
H 2.329 0.430 3.151
H -5.138 -2.087 -2.241
H 0.736 0.555 -0.713
C -1.441 -1.161 -0.886
C -2.642 -1.624 -1.412
C -3.774 -1.761 -0.612
H -4.536 -1.495 1.375
H -0.096 -0.790 3.159
H 3.075 0.411 -1.489
H 3.826 1.576 1.237
H -2.695 -1.890 -2.460
C -2.476 -0.937 1.264
C 3.791 0.903 -0.830
H 3.923 2.618 -2.307
H 4.654 0.254 -0.700
H 2.959 3.689 0.268
H 4.975 2.739 -0.884
C -5.064 -2.287 -1.174
H -5.140 -3.366 -1.031

Structure: Cc1ccc(-c2ccc(C3CCC3)[nH]2)cc1